# Calculated electron affinities of radicals (gas phase, 298.15 K, ±2 kJ/mol)

radical                              anion                                 electron affinity (kJ/mol)
CC=C[CH]S(C)(=O)=O                   CC=C[CH-]S(C)(=O)=O                   192.3
CC(=O)[CH]OC(=O)c1cccc(C(C)(C)C)c1   CC(=O)[CH-]OC(=O)c1cccc(C(C)(C)C)c1   196.7
[CH2]C(=O)COC(=O)c1cccc(C(C)(C)C)c1  [CH2-]C(=O)COC(=O)c1cccc(C(C)(C)C)c1  211.6
[CH2]S(=O)(=O)CC=CC                  [CH2-]S(=O)(=O)CC=CC                  217.4